Computed hydrogenation of the C=O bond with [H][H] by substituent (gas phase, 298.15 K, ±0.6 kcal/mol):

| substituent | molecule | product | reaction enthalpy (kcal/mol) |
| --- | --- | --- | --- |
| H | CSC(=O)CC=O | CSC(=O)CCO | -20.6 |
| tert-butyl | CSC(=O)CC(=O)C(C)(C)C | CSC(=O)CC(O)C(C)(C)C | -18.6 |
| methyl | CSC(=O)CC(C)=O | CSC(=O)CC(C)O | -17.4 |
| vinyl | C=CC(=O)CC(=O)SC | C=CC(O)CC(=O)SC | -16.0 |
| 2-furyl | CSC(=O)CC(=O)c1ccco1 | CSC(=O)CC(O)c1ccco1 | -15.7 |
| isopropenyl | C=C(C)C(=O)CC(=O)SC | C=C(C)C(O)CC(=O)SC | -15.4 |